**Reaction enthalpies from bond strengths (computed, isolated molecules, 298.15 K, bond dissociation enthalpies in kJ/mol, ±2 kJ/mol)**

CC(C#N)c1ccncc1 + hydrogen, [H][H] → pyridine, c1ccncc1 + CCC#N
Broken: C-C in CC(C#N)c1ccncc1 387, H-H in hydrogen, [H][H] 435
Formed: C-H in pyridine, c1ccncc1 468, C-H in CCC#N 387
ΔH = 822 - 855 = -33 kJ/mol

CC(C)C#N + ammonia, N → methylamine, CN + CCC#N
Broken: C-C in CC(C)C#N 342, N-H in ammonia, N 449
Formed: C-N in methylamine, CN 352, C-H in CCC#N 387
ΔH = 791 - 739 = 52 kJ/mol

CC(C)C(C#N)CC=O + hydrogen peroxide, OO → CC(C)C(C#N)CC(=O)O + water, O
Broken: C-H in CC(C)C(C#N)CC=O 376, O-O in hydrogen peroxide, OO 210
Formed: C-O in CC(C)C(C#N)CC(=O)O 460, H-O in water, O 496
ΔH = 586 - 956 = -370 kJ/mol

CC(C)CCC#N + chlorine, ClCl → CC(C)Cl + N#CCCCl
Broken: C-C in CC(C)CCC#N 373, Cl-Cl in chlorine, ClCl 242
Formed: C-Cl in CC(C)Cl 357, C-Cl in N#CCCCl 352
ΔH = 615 - 709 = -94 kJ/mol